# Enthalpies of isomers of C3H3F3S (computed, gas phase, 298.15 K, from a machine-learned potential, ±0.3 kcal/mol)

isomer: enthalpy above the lowest of these (kcal/mol)
FC(=S)CC(F)F: 6.4
FC(F)(F)CC=S: 0.6
FC(F)(F)/C=C/S: 0.0